**Computed reaction enthalpies from bond strengths (gas phase, 298.15 K, bond dissociation enthalpies in kJ/mol, machine-learned potential, ±2 kJ/mol)**

CC(=O)Nc1cccc2c1nnn2C(C)(C)C + C → CC + CC(C)(C)n1nnc2c(NC=O)cccc21; broken C-C in CC(=O)Nc1cccc2c1nnn2C(C)(C)C 371, C-H in C 438; formed C-C in CC 377, C-H in CC(C)(C)n1nnc2c(NC=O)cccc21 396; ΔH 809 - 773 = 36 kJ/mol

CC(=O)C1C=CC=CC1=O + N → NC(=O)C1C=CC=CC1=O + C; broken C-C in CC(=O)C1C=CC=CC1=O 360, N-H in N 449; formed C-N in NC(=O)C1C=CC=CC1=O 431, C-H in C 438; ΔH 809 - 869 = -60 kJ/mol